Conformers of O=C(O[C@@]12CCSC[C@@H]1CCS2)n1cnnc1 (calculated, gas phase, atoms numbered as in the SMILES, hydrogens last, machine-learned potential, ±0.1 kcal/mol)

| conformer | shape | relative energy (kcal/mol) |
| --- | --- | --- |
| 1 | O1-C2-O3-C4 -6°; C2-O3-C4-C5 65°; O1-C2-N13-C14 178°; O3 on C4 equatorial; S12 on C4 axial; C10 on C9 equatorial | 0.00 |
| 2 | O1-C2-O3-C4 -2°; C2-O3-C4-C5 -66°; O1-C2-N13-C14 0°; O3 on C4 equatorial; S12 on C4 axial; C10 on C9 equatorial | 1.53 |
| 3 | O1-C2-O3-C4 -1°; C2-O3-C4-C5 69°; O1-C2-N13-C14 -1°; O3 on C4 axial; S12 on C4 equatorial; C10 on C9 axial | 1.85 |
| 4 | O1-C2-O3-C4 7°; C2-O3-C4-C5 175°; O1-C2-N13-C14 -178° | 3.12 |
| 5 | O1-C2-O3-C4 8°; C2-O3-C4-C5 175°; O1-C2-N13-C14 -177°; O3 on C4 axial; S12 on C4 equatorial; C10 on C9 axial | 3.51 |